**Vibrations, calculated (gas phase, harmonic)**

**CC(=O)N/C=C\CCO, C6H11NO2**

Harmonic vibrations (cm^-1): 37, 62, 71, 113, 137, 181, 220, 245, 290, 412, 424, 552, 592, 603, 634, 670, 752, 847, 912, 976, 987, 1003, 1030, 1059, 1080, 1098, 1155, 1214, 1267, 1274, 1303, 1319, 1369, 1401, 1420, 1450, 1478, 1484, 1496, 1524, 1549, 1717, 1764, 3020, 3030, 3053, 3069, 3091, 3127, 3167, 3189, 3225, 3585, 3865
Zero-point energy: 446 kJ/mol
Entropy at 298.15 K (vibrations below 60 cm^-1 counted as 60): 426.8 J/(mol K)
Rotational constants (GHz): 2.894, 0.908, 0.729

**CC(=O)N/C=C\COC(C)=O, C7H11NO3**

Harmonic vibrations (cm^-1): 21, 33, 46, 69, 101, 114, 128, 179, 225, 324, 341, 415, 424, 556, 585, 600, 620, 636, 675, 726, 774, 864, 959, 971, 989, 1001, 1010, 1054, 1060, 1074, 1085, 1197, 1271, 1284, 1303, 1322, 1390, 1405, 1419, 1433, 1477, 1480, 1488, 1495, 1510, 1550, 1712, 1768, 1772, 3055, 3068, 3089, 3130, 3144, 3148, 3170, 3184, 3199, 3219, 3527
Zero-point energy: 472 kJ/mol
Entropy at 298.15 K (vibrations below 60 cm^-1 counted as 60): 468.0 J/(mol K)
Rotational constants (GHz): 1.917, 0.606, 0.494

**CC(=O)N/C=C\COc1ccccc1, C11H13NO2**

Harmonic vibrations (cm^-1): 17, 23, 32, 63, 94, 124, 151, 194, 251, 280, 342, 413, 419, 437, 488, 518, 554, 577, 620, 629, 666, 703, 726, 762, 766, 796, 831, 901, 911, 978, 985, 997, 998, 1001, 1015, 1040, 1052, 1060, 1067, 1106, 1157, 1171, 1194, 1252, 1257, 1295, 1302, 1340, 1358, 1392, 1408, 1419, 1476, 1491, 1496, 1509, 1520, 1539, 1639, 1650, 1730, 1769, 3032, 3051, 3082, 3126, 3167, 3184, 3184, 3191, 3200, 3212, 3224, 3226, 3630
Zero-point energy: 583 kJ/mol
Entropy at 298.15 K (vibrations below 60 cm^-1 counted as 60): 487.1 J/(mol K)
Rotational constants (GHz): 0.935, 0.493, 0.399